Calculated positions (Å), relaxed positions (Å), forces (eV/Å, ±0.009) and work on the way back, half of force times distance (eV), distorted molecules. Atoms in the order of the SMILES, hydrogens last

NC[C@@H]([SiH3])CS

{"atoms": ["N", "C", "C", "Si", "C", "S", "H", "H", "H", "H", "H", "H", "H", "H", "H", "H", "H"],
 "positions": [[-1.699, 0.661, -0.158], [-0.349, 1.085, -0.51], [0.688, 0.054, -0.105], [1.011, 0.058, 1.76], [0.374, -1.337, -0.607], [0.157, -1.519, -2.359], [-1.78, 0.587, 0.843], [-2.378, 1.286, -0.505], [-0.088, 2.091, -0.098], [-0.355, 1.185, -1.626], [1.619, 0.38, -0.512], [2.018, -0.952, 2.1], [1.444, 1.353, 2.175], [-0.232, -0.333, 2.46], [-0.543, -1.759, -0.129], [1.197, -2.013, -0.359], [-1.056, -0.917, -2.456]],
 "relaxed_positions": [[-1.703, 0.641, -0.139], [-0.362, 1.093, -0.514], [0.698, 0.068, -0.104], [0.989, 0.048, 1.756], [0.386, -1.342, -0.602], [0.16, -1.486, -2.4], [-1.803, 0.604, 0.868], [-2.398, 1.294, -0.475], [-0.097, 2.071, -0.095], [-0.346, 1.195, -1.6], [1.643, 0.392, -0.554], [2.03, -0.943, 2.095], [1.419, 1.387, 2.213], [-0.251, -0.315, 2.477], [-0.509, -1.737, -0.127], [1.212, -2.015, -0.372], [-1.068, -0.956, -2.429]],
 "forces": [[0.957, -0.962, 0.378], [-0.329, 0.882, -0.98], [-0.453, 0.157, 0.76], [-0.647, -1.008, -0.524], [-0.638, -0.823, 1.013], [-0.398, 0.192, -0.993], [-0.296, 0.053, 0.179], [-0.747, 0.747, -0.242], [-0.011, -0.594, -0.226], [0.22, -0.006, 0.82], [0.836, 0.207, -0.553], [0.201, -0.088, 0.016], [0.271, 0.894, 0.325], [-0.033, 0.111, 0.126], [0.728, 0.43, -0.183], [-0.085, 0.03, -0.035], [0.426, -0.222, 0.119]],
 "work": [[0.011], [0.008], [-0.001], [0.013], [0.001], [0.023], [0.006], [0.007], [0.006], [0.012], [0.023], [0.001], [0.018], [0.002], [0.017], [0.0], [0.003]]}

Sum of the work: 0.149 eV. Energy above the relaxed shape: 0.146 eV

O=C(O)CCC#CF

{"atoms": ["O", "C", "O", "C", "C", "C", "C", "F", "H", "H", "H", "H", "H"],
 "positions": [[-1.433, 1.608, 1.179], [-1.16, 0.442, 1.293], [-1.684, -0.338, 2.259], [-0.056, -0.075, 0.538], [0.369, 0.547, -0.686], [1.283, -0.21, -1.542], [2.026, -0.854, -2.227], [2.825, -1.529, -2.968], [-2.272, 0.228, 2.776], [-0.761, -1.176, -0.008], [0.566, -0.75, 1.04], [0.895, 1.391, -0.24], [-0.434, 0.97, -1.288]],
 "relaxed_positions": [[-1.433, 1.608, 1.179], [-1.16, 0.442, 1.293], [-1.684, -0.338, 2.259], [-0.219, -0.329, 0.412], [0.369, 0.547, -0.686], [1.283, -0.21, -1.542], [2.026, -0.854, -2.227], [2.825, -1.529, -2.968], [-2.272, 0.228, 2.776], [-0.761, -1.176, -0.008], [0.566, -0.75, 1.04], [0.895, 1.391, -0.24], [-0.434, 0.97, -1.288]],
 "forces": [[-1.168, 0.687, -0.072], [0.592, 1.851, 1.479], [0.102, -0.273, -0.379], [-4.21, -7.402, -2.328], [1.571, 2.499, -0.705], [-0.104, -0.191, 0.318], [-0.028, 0.002, 0.019], [-0.041, 0.048, 0.023], [0.022, 0.013, -0.143], [1.502, 2.394, 1.479], [1.433, -0.249, 0.981], [0.468, 0.763, -0.93], [-0.138, -0.139, 0.259]],
 "work": [[0.0], [0.0], [0.0], [1.43], [0.0], [0.0], [0.0], [0.0], [0.0], [0.0], [0.0], [0.0], [0.0]]}

Sum of the work: 1.430 eV. Energy above the relaxed shape: 1.843 eV

C=C(C)CC(=O)NCC1CC1

{"atoms": ["C", "C", "C", "C", "C", "O", "N", "C", "C", "C", "C", "H", "H", "H", "H", "H", "H", "H", "H", "H", "H", "H", "H", "H", "H", "H"],
 "positions": [[1.196, -0.759, 3.059], [0.169, -0.132, 2.438], [-1.1, -0.89, 2.15], [0.243, 1.268, 1.949], [0.232, 1.397, 0.44], [-0.411, 2.252, -0.103], [1.025, 0.523, -0.232], [1.034, 0.392, -1.638], [0.137, -0.619, -2.168], [-0.559, -0.409, -3.493], [-1.319, -0.311, -2.21], [1.152, -1.753, 3.399], [2.118, -0.196, 3.298], [-1.27, -0.874, 1.049], [-1.941, -0.326, 2.576], [-1.038, -1.926, 2.513], [1.133, 1.736, 2.331], [-0.624, 1.844, 2.331], [1.461, -0.196, 0.348], [0.731, 1.408, -2.031], [2.094, 0.243, -1.971], [0.378, -1.645, -1.934], [-0.73, -1.278, -4.115], [-0.316, 0.524, -3.993], [-1.663, 0.63, -1.903], [-2.063, -1.1, -2.01]],
 "relaxed_positions": [[1.194, -0.733, 3.073], [0.175, -0.147, 2.438], [-1.105, -0.864, 2.127], [0.252, 1.277, 1.965], [0.23, 1.405, 0.447], [-0.444, 2.246, -0.124], [1.043, 0.534, -0.203], [1.051, 0.433, -1.65], [0.112, -0.621, -2.17], [-0.553, -0.405, -3.498], [-1.355, -0.307, -2.228], [1.132, -1.761, 3.404], [2.102, -0.19, 3.296], [-1.298, -0.86, 1.052], [-1.946, -0.355, 2.602], [-1.08, -1.895, 2.474], [1.163, 1.753, 2.332], [-0.599, 1.854, 2.325], [1.469, -0.194, 0.344], [0.754, 1.409, -2.033], [2.072, 0.235, -1.979], [0.38, -1.641, -1.926], [-0.71, -1.263, -4.133], [-0.332, 0.514, -4.021], [-1.654, 0.677, -1.898], [-2.053, -1.103, -2.015]],
 "forces": [[0.333, 2.303, -0.395], [0.557, -1.586, 0.501], [0.04, 0.464, -0.689], [-0.655, 0.238, 0.509], [0.563, -0.676, 0.29], [-0.921, 1.143, -0.825], [0.355, -0.743, 2.021], [1.593, 2.412, -1.372], [-1.036, -1.307, -0.479], [0.427, 0.162, -0.029], [-1.067, -1.511, -0.191], [-0.212, -1.056, 0.26], [-0.588, -0.416, -0.231], [0.024, -0.235, 0.6], [0.055, -0.444, 0.069], [-0.245, 0.504, -0.126], [0.441, 0.272, 0.109], [0.457, -0.256, -0.362], [-0.235, 0.331, -0.425], [0.283, -1.024, 0.292], [-0.807, -0.005, 0.184], [0.108, -0.12, 0.045], [0.094, 0.213, 0.003], [-0.133, -0.238, -0.086], [-0.119, 1.225, 0.401], [0.687, 0.348, -0.074]],
 "work": [[0.027], [0.014], [0.014], [0.002], [-0.002], [0.02], [0.028], [0.071], [0.015], [0.002], [0.018], [0.007], [0.004], [-0.001], [0.007], [0.015], [0.009], [0.006], [0.0], [0.002], [0.008], [0.0], [0.003], [0.003], [0.029], [0.003]]}

Sum of the work: 0.305 eV. Energy above the relaxed shape: 0.304 eV